## Electron affinities of radicals (calculated, isolated molecules, 298.15 K, ±0.5 kcal/mol)

{"radical": "[O]C(=O)c1cncc([N+](=O)[O-])c1", "anion": "O=C([O-])c1cncc([N+](=O)[O-])c1", "electron_affinity_kcal_per_mol": 100.1}